Computed enthalpies of isomers (isolated molecules, 298.15 K):

**C5H14N2O4S2 (±0.02 eV)**

isomer: enthalpy above the lowest of these (eV)
CN(C)CNS(=O)(=O)CS(C)(=O)=O: 0.000
CN(C)CS(=O)(=O)NCS(C)(=O)=O: 0.171

**C5H10BNO4 (±0.009 eV)**

NC(=O)[C@@H]1C[C@@H](O)[C@H]1B(O)O: 0.000
NC(=O)[C@@H]1C[C@H](O)[C@H]1B(O)O: 0.019
NC(=O)[C@@H]1C[C@H](O)[C@@H]1B(O)O: 0.077
NC(=O)[C@@H]1C[C@@H](O)[C@@H]1B(O)O: 0.209

**C16H20N4O2S2 (±0.015 eV)**

O=S(=O)(N[C@@H]1C[C@@H]2SCN[C@H]2CCN1)c1cccc2ncccc12: 0.000
O=S(=O)(N[C@@H]1C[C@H]2SCN[C@@H]2CCN1)c1cccc2ncccc12: 0.049
O=S(=O)(N[C@@H]1C[C@@H]2SCN[C@@H]2CCN1)c1cccc2ncccc12: 0.123
O=S(=O)(N[C@@H]1C[C@H]2SCN[C@H]2CCN1)c1cccc2ncccc12: 0.148